Reaction enthalpies from bond strengths, calculated (gas phase, 298.15 K, bond dissociation enthalpies in kJ/mol, ±2 kJ/mol)

C#CC1CCCC(C(F)(F)F)N1 + CCl -> C + C#CC1CCCC(Cl)(C(F)(F)F)N1: ΔH -20.6 kJ/mol
  broken: H-C in C#CC1CCCC(C(F)(F)F)N1 384.1, C-Cl in CCl 349.7
  formed: H-C in C 438.0, C-Cl in C#CC1CCCC(Cl)(C(F)(F)F)N1 316.4